# Torsional energies (calculated, gas phase, the rest relaxed at each angle, atoms numbered as in the SMILES, hydrogens last, ±0.1 kcal/mol)

## C=Cc1ccc(C)cc1

C1-C2-C3-C4 angle (degrees): torsional energy (kcal/mol)
-120: 2.1
-60: 2.2
0: 0.0
60: 2.2
120: 2.1
180: 0.0

## C/N=C/CP(C)C

N2-C3-C4-P5 angle (degrees): torsional energy (kcal/mol)
-120: 0.5
-60: 1.7
0: 2.3
60: 1.7
120: 0.5
180: 3.5

## CN(C)CS

C1-N2-C4-S5 angle (degrees): torsional energy (kcal/mol)
-120: 5.8
-60: 0.0
0: 8.7
60: 0.0
120: 5.8
180: 3.2